Isomers of C10H20BrN5O5, computed (gas phase, 298.15 K, machine-learned potential, ±0.3 kcal/mol)

| isomer | ΔH relative to the lowest isomer listed (kcal/mol) |
| --- | --- |
| CNCOC(=O)[C@@H]1NC[C@@](Br)([N+](=O)[O-])[C@H](NO)[C@H](N)[C@H]1C | 0.0 |
| CNCOC(=O)[C@@H]1NC[C@@](Br)([N+](=O)[O-])[C@H](NO)[C@@H](N)[C@@H]1C | 0.9 |
| CNCOC(=O)[C@@H]1NC[C@@](Br)([N+](=O)[O-])[C@@H](NO)[C@@H](N)[C@H]1C | 2.8 |
| CNCOC(=O)[C@@H]1NC[C@@](Br)([N+](=O)[O-])[C@H](NO)[C@H](N)[C@@H]1C | 5.7 |